Calculated conformers of COc1ccc(COP(=O)(O)O)cc1 (gas phase, atoms numbered as in the SMILES, hydrogens last, machine-learned potential, ±0.1 kcal/mol):

conformer	shape	ΔE (kcal/mol)
1	C1-O2-C3-C4 1°; C5-C6-C7-O8 -79°; C6-C7-O8-P9 -66°; C7-O8-P9-O10 -38°; O8-P9-O11-H22 -70°	0.00
2	C1-O2-C3-C4 0°; C5-C6-C7-O8 -98°; C6-C7-O8-P9 65°; C7-O8-P9-O10 37°; O8-P9-O11-H22 73°	0.55
3	C1-O2-C3-C4 180°; C5-C6-C7-O8 -98°; C6-C7-O8-P9 -106°; C7-O8-P9-O10 42°; O8-P9-O11-H22 155°	0.75
4	C1-O2-C3-C4 179°; C5-C6-C7-O8 -95°; C6-C7-O8-P9 66°; C7-O8-P9-O10 36°; O8-P9-O11-H22 77°	0.75
5	C1-O2-C3-C4 0°; C5-C6-C7-O8 102°; C6-C7-O8-P9 -168°; C7-O8-P9-O10 50°; O8-P9-O11-H22 -99°	1.22